## Electron affinities of radicals, computed (gas phase, 298.15 K, from a machine-learned potential, ±1.8 kJ/mol)

| radical | anion | electron affinity (kJ/mol) |
| --- | --- | --- |
| O=C(Br)[C]1CO1 | O=C(Br)[C-]1CO1 | 233 |